A relaxed molecule, calculated positions (Å). Atoms in no particular order

{"atoms": ["C", "H", "H", "H", "C", "C", "H", "C", "C", "C", "N", "H", "C", "C", "H", "H", "H", "C", "N", "H", "C", "C", "H", "C"],
 "positions": [[-0.52, 0.29, 2.46], [-0.34, 2.39, 1.85], [-0.22, 0.58, 3.46], [0.08, -4.22, 1.72], [0.65, -3.44, 1.23], [-0.27, 1.21, 0.03], [-1.8, -0.25, -0.3], [0.43, 0.8, -2.63], [-0.98, 0.29, -0.75], [0.78, 1.92, -0.53], [-1.82, 0.79, 1.97], [1.71, -3.61, 1.44], [1.14, 1.73, -1.86], [-0.12, -1.03, 2.05], [-1.17, -0.62, -2.68], [1.33, 2.64, 0.07], [0.51, -3.53, 0.15], [0.24, -2.12, 1.68], [1.09, 0.42, -5.11], [1.96, 2.28, -2.3], [-0.6, 1.42, 1.46], [0.8, 0.59, -4.0], [-2.25, 1.37, 2.68], [-0.63, 0.09, -2.07]]}

Bonds of each atom but hydrogen, with their lengths:
C1: H3 1.08, N11 1.48, C14 1.44, C21 1.51
C5: H4 1.08, H12 1.09, H17 1.09, C18 1.45
C6: C9 1.40, C10 1.39, C21 1.48
C8: C13 1.40, C22 1.43, C24 1.39
C9: C6 1.40, H7 1.08, C24 1.38
C10: C6 1.39, C13 1.39, H16 1.09
N11: C1 1.48, C21 1.46, H23 1.01
C13: C8 1.40, C10 1.39, H20 1.08
C14: C1 1.44, C18 1.21
C18: C5 1.45, C14 1.21
N19: C22 1.16
C21: C1 1.51, H2 1.08, C6 1.48, N11 1.46
C22: C8 1.43, N19 1.16
C24: C8 1.39, C9 1.38, H15 1.08

Triple bonds: C14#C18, N19#C22
Aromatic bonds: C6:C9, C6:C10, C8:C13, C8:C24, C9:C24, C10:C13

SMILES: CC#C[C@@H]1N[C@@H]1c1ccc(C#N)cc1

Atoms in the order of the SMILES: C5, C18, C14, C1, N11, C21, C6, C9, C24, C8, C22, N19, C13, C10